Molecules in contact, calculated (gas phase, best geometry found, against the relaxed molecules far apart, ±0.4 kJ/mol)

pair: binding energy (kJ/mol); closest contact
OCCCP with c1cnc[nH]1: 30; H···N 1.93 Å
CC[C@@H](C)[SiH3] with CS: 11; H···H 2.57 Å
CSCO[SiH2]N with O=c1cc[nH]c(=O)[nH]1: 28; S···H 2.30 Å
CC#CO with C1CO1: 43; H···O 1.74 Å